Enthalpies of isomers, calculated (gas phase, 298.15 K)

C10H14O4 (±1 kJ/mol):

{"isomer": "C=C[C@@H](CC(C)=O)OC(=O)C[C@H]1CO1", "enthalpy_above_the_lowest_of_these_kj_per_mol": 0}
{"isomer": "C=C[C@@H](CC(C)=O)OC(=O)C[C@@H]1CO1", "enthalpy_above_the_lowest_of_these_kj_per_mol": 0}

C14H25NO3S (±3 kJ/mol):

{"isomer": "O=C[C@@H]1CCC[C@@H](S(=O)(=O)NC2CCCCC2)CC1", "enthalpy_above_the_lowest_of_these_kj_per_mol": 0}
{"isomer": "N[C@@]12CCCC[C@@H]1[C@@](O)(S(=O)(=O)C1CCCCC1)C2", "enthalpy_above_the_lowest_of_these_kj_per_mol": 21}
{"isomer": "CCO[C@@]1(O[C@@]2(C)CCSC[C@@H]2C(C)=O)CCNC1", "enthalpy_above_the_lowest_of_these_kj_per_mol": 63}
{"isomer": "CC(C)(C)[C@@]1(CCO)CC[C@H]2CCC[C@@]2([N+](=O)[O-])S1", "enthalpy_above_the_lowest_of_these_kj_per_mol": 242}

C3H4N6 (±1.7 kJ/mol):

{"isomer": "N#CN(N)c1ncn[nH]1", "enthalpy_above_the_lowest_of_these_kj_per_mol": 0}
{"isomer": "CN(C#N)c1nn[nH]n1", "enthalpy_above_the_lowest_of_these_kj_per_mol": 15}